## Enthalpies of homolysis, calculated (isolated molecules, 298.15 K, ±0.5 kcal/mol)

### C#CCNc1cccc(S(C)(=O)=O)c1

| bond | radicals formed | enthalpy of homolysis (kcal/mol) |
| --- | --- | --- |
| C-N | C#C[CH2] + CS(=O)(=O)c1cccc([NH])c1 | 62.3 |
| C-S | C#CCNc1cccc([S](=O)=O)c1 + [CH3] | 71.8 |
| C-H | C#C[CH]Nc1cccc(S(C)(=O)=O)c1 + [H] | 80.9 |
| C-S | C#CCNc1c[c]ccc1 + C[S](=O)=O | 83.8 |
| N-H | C#CC[N]c1cccc(S(C)(=O)=O)c1 + [H] | 90.8 |
| C-N | C#CC[NH] + CS(=O)(=O)c1c[c]ccc1 | 102.3 |
| C-H | C#CCNc1cccc(S([CH2])(=O)=O)c1 + [H] | 104.6 |
| C-H | C#CCNc1c[c]cc(S(C)(=O)=O)c1 + [H] | 112.9 |
| C-H | C#CCNc1[c]ccc(S(C)(=O)=O)c1 + [H] | 113.2 |
| C-H | C#CCNc1[c]c(S(C)(=O)=O)ccc1 + [H] | 114.1 |
| C-C | [C]#C + [CH2]Nc1cccc(S(C)(=O)=O)c1 | 114.6 |
| C-H | C#CCNc1cc[c]c(S(C)(=O)=O)c1 + [H] | 115.6 |
| C-H | [C]#CCNc1cccc(S(C)(=O)=O)c1 + [H] | 132.9 |

### C#CCNc1cccc(SC)c1

| bond | radicals formed | enthalpy of homolysis (kcal/mol) |
| --- | --- | --- |
| C-N | C#C[CH2] + CSc1cccc([NH])c1 | 59.5 |
| C-S | C#CCNc1cccc([S])c1 + [CH3] | 66.6 |
| C-H | C#C[CH]Nc1cccc(SC)c1 + [H] | 79.6 |
| C-S | C#CCNc1c[c]ccc1 + C[S] | 86.0 |
| N-H | C#CC[N]c1cccc(SC)c1 + [H] | 88.2 |
| C-H | C#CCNc1cccc(S[CH2])c1 + [H] | 93.0 |
| C-N | C#CC[NH] + CSc1c[c]ccc1 | 100.4 |
| C-H | C#CCNc1[c]c(SC)ccc1 + [H] | 111.3 |
| C-H | C#CCNc1c[c]cc(SC)c1 + [H] | 112.2 |
| C-H | C#CCNc1cc[c]c(SC)c1 + [H] | 113.0 |
| C-H | C#CCNc1[c]ccc(SC)c1 + [H] | 113.2 |
| C-C | [C]#C + [CH2]Nc1cccc(SC)c1 | 113.7 |
| C-H | [C]#CCNc1cccc(SC)c1 + [H] | 132.8 |

### C#CCNc1ccccc1

| bond | radicals formed | enthalpy of homolysis (kcal/mol) |
| --- | --- | --- |
| C-N | C#C[CH2] + [NH]c1ccccc1 | 59.9 |
| C-H | C#C[CH]Nc1ccccc1 + [H] | 79.8 |
| N-H | C#CC[N]c1ccccc1 + [H] | 89.1 |
| C-N | C#CC[NH] + [c]1ccccc1 | 100.6 |
| C-H | C#CCNc1c[c]ccc1 + [H] | 112.4 |
| C-H | C#CCNc1[c]cccc1 + [H] | 112.4 |
| C-H | C#CCNc1cc[c]cc1 + [H] | 113.7 |
| C-C | [C]#C + [CH2]Nc1ccccc1 | 114.1 |
| C-H | [C]#CCNc1ccccc1 + [H] | 132.6 |

### C#Cc1cccc(NC)c1

| bond | radicals formed | enthalpy of homolysis (kcal/mol) |
| --- | --- | --- |
| C-N | C#Cc1cccc([NH])c1 + [CH3] | 72.8 |
| N-H | C#Cc1cccc([N]C)c1 + [H] | 89.0 |
| C-H | C#Cc1cccc(N[CH2])c1 + [H] | 91.6 |
| C-N | C#Cc1c[c]ccc1 + C[NH] | 100.9 |
| C-H | C#Cc1c[c]cc(NC)c1 + [H] | 112.6 |
| C-H | C#Cc1cc[c]c(NC)c1 + [H] | 113.0 |
| C-H | C#Cc1[c]c(NC)ccc1 + [H] | 114.0 |
| C-H | C#Cc1[c]ccc(NC)c1 + [H] | 114.9 |
| C-H | [C]#Cc1cccc(NC)c1 + [H] | 129.8 |
| C-C | [C]#C + CNc1c[c]ccc1 | 139.6 |